## Reaction enthalpies from bond strengths, computed (gas phase, 298.15 K, bond dissociation enthalpies in kcal/mol, machine-learned potential, ±0.6 kcal/mol)

C=Cc1c[nH]c2cc(C)ccc12 + CCl -> Cc1ccc2c(C)c[nH]c2c1 + C=CCl: ΔH 2.1 kcal/mol
  broken: C-C in C=Cc1c[nH]c2cc(C)ccc12 123.4, C-Cl in CCl 83.6
  formed: C-C in Cc1ccc2c(C)c[nH]c2c1 110.3, C-Cl in C=CCl 94.6

C=Cc1c[nH]c2cc(C=O)ccc12 + ClCl -> Cl + C=Cc1c[nH]c2cc(C=O)c(Cl)cc12: ΔH -27.4 kcal/mol
  broken: H-C in C=Cc1c[nH]c2cc(C=O)ccc12 113.4, Cl-Cl in ClCl 57.8
  formed: H-Cl in Cl 103.0, C-Cl in C=Cc1c[nH]c2cc(C=O)c(Cl)cc12 95.6

C=Cc1c[nH]c2cc(NC(C)=O)ccc12 + ClCl -> CC(=O)Nc1ccc2c(Cl)c[nH]c2c1 + C=CCl: ΔH -15.2 kcal/mol
  broken: C-C in C=Cc1c[nH]c2cc(NC(C)=O)ccc12 123.6, Cl-Cl in ClCl 57.8
  formed: C-Cl in CC(=O)Nc1ccc2c(Cl)c[nH]c2c1 102.0, C-Cl in C=CCl 94.6